**Calculated conformers of CO[C@H]1CC[C@H](C(C)C)[C@@H]2CN(C#C[C@@H]3CN3)C[C@@H]2C1 (gas phase, atoms numbered as in the SMILES, hydrogens last, from a machine-learned potential, ±0.1 kcal/mol)**

conformer: shape | ΔE (kcal/mol)
- 1: C1-O2-C3-C4 157°; C5-C6-C7-C8 173° | 0.00
- 2: C1-O2-C3-C4 163°; C5-C6-C7-C8 46° | 0.22
- 3: C1-O2-C3-C4 67°; C5-C6-C7-C8 45° | 0.54
- 4: C1-O2-C3-C4 164°; C5-C6-C7-C8 45° | 0.58
- 5: C1-O2-C3-C4 159°; C5-C6-C7-C8 -56° | 0.61